# Enthalpies of isomers, computed (isolated molecules, 298.15 K)

## C10H16O3 (±1 kJ/mol)

isomer,ΔH relative to the lowest isomer listed (kJ/mol)
O=C(O)[C@]12CC[C@@H](CCO)[C@@H]1CC2,99
O=C(O)[C@]12CC[C@H](CCO)[C@@H]1CC2,109
O=C(O)[C@]12CC[C@@H](CCO)[C@H]1CC2,0
O=C(O)[C@]12CC[C@H](CCO)[C@H]1CC2,0

## C6H7BrO3 (±1.9 kJ/mol)

isomer,ΔH relative to the lowest isomer listed (kJ/mol)
CC(=O)O/C=C/C(=O)CBr,37
O=C(O)CCC(=O)/C=C/Br,0
C=C[C@H](Br)O/C=C/C(=O)O,84
COC(=O)[C@H](C=O)/C=C\Br,87
CC(=O)COC(=O)/C=C/Br,48
O=C(/C=C/[C@H]1CO1)OCBr,161
CC(=O)/C=C/C(=O)OCBr,45
O=C[C@H](Br)/C=C/CC(=O)O,30

## C15H23N3O4 (±1.3 kJ/mol)

isomer,ΔH relative to the lowest isomer listed (kJ/mol)
COc1cccc(N(C)[C@]2(OC)CCN[C@@H]2CN)c1C(=O)O,3
COc1cccc(N(C)[C@]2(OC)CCN[C@H]2CN)c1C(=O)O,0

## C12H16F2N5O2PS (±1.4 kJ/mol)

isomer,ΔH relative to the lowest isomer listed (kJ/mol)
CP(C)[C@]1(NO)c2conc2[C@@H]1Nc1nsc(CN)c1C(F)F,0
CP(C)[C@]1(NO)c2conc2[C@H]1Nc1nsc(CN)c1C(F)F,2

## C12H23NO4S2 (±1.2 kJ/mol)

isomer,ΔH relative to the lowest isomer listed (kJ/mol)
CC[C@H](OCCS)C(=O)[C@@]1(C)C[C@H](S(C)(=O)=O)CN1,7
CC[C@H](OCCS)C(=O)[C@]1(C)C[C@H](S(C)(=O)=O)CN1,0
CC[C@H](OCCS)C(=O)[C@@]1(C)C[C@@H](S(C)(=O)=O)CN1,4
CC[C@H](OCCS)C(=O)[C@]1(C)C[C@@H](S(C)(=O)=O)CN1,11

## C7H12O3 (±0.8 kJ/mol)

isomer,ΔH relative to the lowest isomer listed (kJ/mol)
CO/C=C\[C@H](C=O)CCO,0
CO/C=C/[C@H](C=O)CCO,3

## C8H13NO2 (±0.9 kJ/mol)

isomer,ΔH relative to the lowest isomer listed (kJ/mol)
C=C[C@H](N/C=C\C(C)=O)OC,0
C=C[C@H](N/C=C/C(C)=O)OC,20

## C8H18FN2O2PS (±1 kJ/mol)

isomer,ΔH relative to the lowest isomer listed (kJ/mol)
C[P@](CS(N)(=O)=O)[C@@]1(F)CCCCNC1,0
C[P@](CS(N)(=O)=O)[C@]1(F)CCCCNC1,2